## Isomers (computed, isolated molecules, 298.15 K)

### C10H18OSi (±0.9 kJ/mol)

| isomer | relative enthalpy (kJ/mol) |
| --- | --- |
| C=C[C@H](CC(C)=O)C[C@H]([SiH3])C=C | 0 |
| C=C[C@H](CC(C)=O)C[C@@H]([SiH3])C=C | 5 |

### C13H19N3O5 (±4 kJ/mol)

| isomer | relative enthalpy (kJ/mol) |
| --- | --- |
| CCOC(=O)[C@](C)(/C=N/O)COc1nc(C)cc(OC)n1 | 0 |
| C[C@H](C(=O)O[C@@]12CCCO[C@H]1CCCO2)c1nnoc1N | 2 |
| C#CN1C[C@]2(CCO)[C@H](C(=O)O)[C@H](NO)[C@@H]3CNCO[C@@]312 | 278 |

### C6H13F2O2P (±0.9 kJ/mol)

| isomer | relative enthalpy (kJ/mol) |
| --- | --- |
| CP(C)C[C@H](O)[C@@H](O)C(F)F | 0 |
| CP(C)C[C@H](O)[C@H](O)C(F)F | 0 |

### C4H2N4O4 (±2 kJ/mol)

| isomer | relative enthalpy (kJ/mol) |
| --- | --- |
| O=COC(=O)C(=O)n1ncnn1 | 0 |
| O=[N+]([O-])c1ccnc([N+](=O)[O-])n1 | 406 |
| O=[N+]([O-])c1cnc([N+](=O)[O-])nc1 | 408 |
| O=[N+]([O-])c1cnc([N+](=O)[O-])cn1 | 416 |
| O=[N+]([O-])c1cnnc([N+](=O)[O-])c1 | 495 |
| O=[N+]([O-])c1ccc([N+](=O)[O-])nn1 | 497 |

### C5H8BF3N5O4PS (±1.3 kJ/mol)

| isomer | relative enthalpy (kJ/mol) |
| --- | --- |
| C[P@](O/N=C/n1nnnc1OC(F)(F)F)[C@H](S)B(O)O | 0 |
| C[P@](O/N=C/n1nnnc1OC(F)(F)F)[C@@H](S)B(O)O | 4 |
| C[P@](O/N=C\n1nnnc1OC(F)(F)F)[C@@H](S)B(O)O | 5 |
| C[P@](O/N=C\n1nnnc1OC(F)(F)F)[C@H](S)B(O)O | 14 |

### C8H15N3O (±2 kJ/mol)

| isomer | relative enthalpy (kJ/mol) |
| --- | --- |
| CC(C)(C)CNC(=O)NCC#N | 0 |
| CC(=O)N[C@](N)(C#N)CC(C)C | 22 |
| CC(=O)CC[C@](N)(C#N)N(C)C | 118 |
| C=C[C@H](N/C=C\CN)NC(C)=O | 134 |
| C[C@H](CC(C)(C)C)C(=O)N=[N+]=[N-] | 151 |
| C=CN1CCN(NC(C)=O)CC1 | 182 |

### C6H3ClN2 (±1.7 kJ/mol)

| isomer | relative enthalpy (kJ/mol) |
| --- | --- |
| N#Cc1ccnc(Cl)c1 | 0 |
| N#Cc1cccnc1Cl | 1 |
| N#Cc1cc(Cl)ccn1 | 7 |
| N#Cc1ncccc1Cl | 14 |
| C#Cc1cnc(Cl)nc1 | 146 |
| C#Cc1nccc(Cl)n1 | 151 |
| C#Cc1ncc(Cl)cn1 | 164 |
| C#Cc1cnc(Cl)cn1 | 166 |
| C#Cc1cncc(Cl)n1 | 166 |
| C#Cc1ccc(Cl)nn1 | 245 |
| C#Cc1cc(Cl)cnn1 | 249 |

### C9H18ClN3O (±3 kJ/mol)

| isomer | relative enthalpy (kJ/mol) |
| --- | --- |
| CC(=O)N[C@H]1C[C@@H](C)[C@](N)(Cl)CCN1 | 0 |
| CC(=O)NCN[C@H]1CCN[C@@H](Cl)CC1 | 62 |
| NC[C@]1(N[C@H]2CCN[C@@H]2Cl)CCCO1 | 98 |